Calculated bond lengths and angles of C=C(C)COC(=O)OCc1ccc(C)cc1 (gas phase, atoms numbered as in the SMILES, hydrogens last)

{"bond": "C1=C2", "length_angstrom": 1.331}
{"bond": "C2-C3", "length_angstrom": 1.498}
{"bond": "C2-C4", "length_angstrom": 1.501}
{"bond": "C4-O5", "length_angstrom": 1.428}
{"bond": "O5-C6", "length_angstrom": 1.335}
{"bond": "C6=O7", "length_angstrom": 1.203}
{"bond": "C6-O8", "length_angstrom": 1.331}
{"bond": "O8-C9", "length_angstrom": 1.446}
{"bond": "C9-C10", "length_angstrom": 1.498}
{"bond": "C10:C11", "length_angstrom": 1.392}
{"bond": "C11:C12", "length_angstrom": 1.390}
{"bond": "C12:C13", "length_angstrom": 1.393}
{"bond": "C13-C14", "length_angstrom": 1.502}
{"bond": "C13:C15", "length_angstrom": 1.396}
{"bond": "C15:C16", "length_angstrom": 1.389}
{"bond": "C16:C10", "length_angstrom": 1.395}

{"angle": "C1-C2-C3", "value_degrees": 123.4}
{"angle": "C1-C2-C4", "value_degrees": 122.8}
{"angle": "C3-C2-C4", "value_degrees": 113.8}
{"angle": "C2-C4-O5", "value_degrees": 113.3}
{"angle": "C4-O5-C6", "value_degrees": 114.5}
{"angle": "O5-C6-O7", "value_degrees": 126.0}
{"angle": "O5-C6-O8", "value_degrees": 107.6}
{"angle": "O7-C6-O8", "value_degrees": 126.4}
{"angle": "C6-O8-C9", "value_degrees": 114.9}
{"angle": "O8-C9-C10", "value_degrees": 111.1}
{"angle": "C9-C10-C11", "value_degrees": 120.2}
{"angle": "C9-C10-C16", "value_degrees": 121.0}
{"angle": "C11-C10-C16", "value_degrees": 118.8}
{"angle": "C10-C11-C12", "value_degrees": 120.7}